**Bond strengths (calculated, isolated molecules, 298.15 K, ±0.6 kcal/mol)**

**C[Si](C)(C)CC(=S)OCN**

bond	radicals formed	bond dissociation enthalpy (kcal/mol)
C-Si	[CH3] + C[Si](C)CC(=S)OCN	92.5
C-Si	C[Si](C)C + [CH2]C(=S)OCN	84.3
C-C	[CH2][Si](C)(C)C + NCO[C]=S	89.9
C-O	C[Si](C)(C)C[C]=S + NC[O]	95.1
C-O	C[Si](C)(C)CC([O])=S + [CH2]N	63.7
C-N	[CH2]OC(=S)C[Si](C)(C)C + [NH2]	92.1
C-H	[CH2][Si](C)(C)CC(=S)OCN + [H]	101.4
C-H	C[Si](C)(C)[CH]C(=S)OCN + [H]	91.4
C-H	C[Si](C)(C)CC(=S)O[CH]N + [H]	98.2
N-H	C[Si](C)(C)CC(=S)OC[NH] + [H]	105.0

**Cc1ccc(CC(=S)OCC(C)C)cc1**

bond	radicals formed	bond dissociation enthalpy (kcal/mol)
C-C	[CH3] + CC(C)COC(=S)Cc1cc[c]cc1	103.4
C-C	Cc1cc[c]cc1 + [CH2]C(=S)OCC(C)C	93.2
C-C	[CH2]c1ccc(C)cc1 + CC(C)CO[C]=S	77.6
C-O	Cc1ccc(C[C]=S)cc1 + CC(C)C[O]	97.2
C-O	Cc1ccc(CC([O])=S)cc1 + [CH2]C(C)C	64.9
C-C	[CH2]OC(=S)Cc1ccc(C)cc1 + C[CH]C	89.4
C-C	C[CH]COC(=S)Cc1ccc(C)cc1 + [CH3]	88.6
C-H	[CH2]c1ccc(CC(=S)OCC(C)C)cc1 + [H]	89.8
C-H	Cc1[c]cc(CC(=S)OCC(C)C)cc1 + [H]	112.5
C-H	Cc1c[c]c(CC(=S)OCC(C)C)cc1 + [H]	112.8
C-H	Cc1ccc([CH]C(=S)OCC(C)C)cc1 + [H]	81.5
C-H	Cc1ccc(CC(=S)O[CH]C(C)C)cc1 + [H]	98.8
C-H	C[C](C)COC(=S)Cc1ccc(C)cc1 + [H]	97.1
C-H	[CH2]C(C)COC(=S)Cc1ccc(C)cc1 + [H]	101.8

**Cc1ccc(COC(=S)CC2CC2)cc1**

bond	radicals formed	bond dissociation enthalpy (kcal/mol)
C-C	[CH3] + S=C(CC1CC1)OCc1cc[c]cc1	103.4
C-C	Cc1cc[c]cc1 + [CH2]OC(=S)CC1CC1	102.3
C-O	[CH2]c1ccc(C)cc1 + [O]C(=S)CC1CC1	52.0
C-O	Cc1ccc(C[O])cc1 + S=[C]CC1CC1	96.0
C-C	Cc1ccc(CO[C]=S)cc1 + [CH2]C1CC1	86.5
C-C	[CH2]C(=S)OCc1ccc(C)cc1 + [CH]1CC1	88.4
C-H	[CH2]c1ccc(COC(=S)CC2CC2)cc1 + [H]	89.3
C-H	Cc1[c]cc(COC(=S)CC2CC2)cc1 + [H]	112.5
C-H	Cc1c[c]c(COC(=S)CC2CC2)cc1 + [H]	112.7
C-H	Cc1ccc([CH]OC(=S)CC2CC2)cc1 + [H]	86.2
C-H	Cc1ccc(COC(=S)[CH]C2CC2)cc1 + [H]	84.5
C-H	Cc1ccc(COC(=S)C[C]2CC2)cc1 + [H]	107.0
C-H	Cc1ccc(COC(=S)CC2[CH]C2)cc1 + [H]	108.9

**FC(F)(F)CC(=S)OCCCl**

bond	radicals formed	bond dissociation enthalpy (kcal/mol)
C-F	[F] + F[C](F)CC(=S)OCCCl	126.4
C-C	F[C](F)F + [CH2]C(=S)OCCCl	86.8
C-C	[CH2]C(F)(F)F + S=[C]OCCCl	89.3
C-O	FC(F)(F)C[C]=S + [O]CCCl	94.2
C-O	[O]C(=S)CC(F)(F)F + [CH2]CCl	64.5
C-C	[CH2]OC(=S)CC(F)(F)F + [CH2]Cl	87.5
C-Cl	[CH2]COC(=S)CC(F)(F)F + [Cl]	84.3
C-H	FC(F)(F)[CH]C(=S)OCCCl + [H]	92.9
C-H	FC(F)(F)CC(=S)O[CH]CCl + [H]	96.9
C-H	FC(F)(F)CC(=S)OC[CH]Cl + [H]	98.0

**FC(F)(F)COC(=S)COc1ccccc1**

bond	radicals formed	bond dissociation enthalpy (kcal/mol)
C-F	[F] + F[C](F)COC(=S)COc1ccccc1	127.1
C-C	F[C](F)F + [CH2]OC(=S)COc1ccccc1	95.8
C-O	[CH2]C(F)(F)F + [O]C(=S)COc1ccccc1	62.0
C-O	[O]CC(F)(F)F + S=[C]COc1ccccc1	94.4
C-C	FC(F)(F)CO[C]=S + [CH2]Oc1ccccc1	86.8
C-O	[CH2]C(=S)OCC(F)(F)F + [O]c1ccccc1	53.3
C-O	[O]CC(=S)OCC(F)(F)F + [c]1ccccc1	102.6
C-H	FC(F)(F)[CH]OC(=S)COc1ccccc1 + [H]	100.6
C-H	FC(F)(F)COC(=S)[CH]Oc1ccccc1 + [H]	83.1
C-H	FC(F)(F)COC(=S)COc1[c]cccc1 + [H]	112.4
C-H	FC(F)(F)COC(=S)COc1c[c]ccc1 + [H]	112.6
C-H	FC(F)(F)COC(=S)COc1cc[c]cc1 + [H]	113.8

**FC(F)(F)COC(=S)Cc1ccc(Cl)cc1**

bond	radicals formed	bond dissociation enthalpy (kcal/mol)
C-F	[F] + F[C](F)COC(=S)Cc1ccc(Cl)cc1	126.7
C-C	F[C](F)F + [CH2]OC(=S)Cc1ccc(Cl)cc1	96.1
C-O	[CH2]C(F)(F)F + [O]C(=S)Cc1ccc(Cl)cc1	63.3
C-O	[O]CC(F)(F)F + S=[C]Cc1ccc(Cl)cc1	96.1
C-C	FC(F)(F)CO[C]=S + [CH2]c1ccc(Cl)cc1	79.1
C-C	[CH2]C(=S)OCC(F)(F)F + Clc1cc[c]cc1	92.5
C-Cl	FC(F)(F)COC(=S)Cc1cc[c]cc1 + [Cl]	97.0
C-H	FC(F)(F)[CH]OC(=S)Cc1ccc(Cl)cc1 + [H]	100.3
C-H	FC(F)(F)COC(=S)[CH]c1ccc(Cl)cc1 + [H]	80.9
C-H	FC(F)(F)COC(=S)Cc1[c]cc(Cl)cc1 + [H]	113.4
C-H	FC(F)(F)COC(=S)Cc1c[c]c(Cl)cc1 + [H]	114.6